Electron affinities of radicals, calculated (gas phase, 298.15 K, from a machine-learned potential, ±2 kJ/mol)

| radical | anion | electron affinity (kJ/mol) |
| --- | --- | --- |
| CC(=O)N[CH]C(=O)OCC(C)C | CC(=O)N[CH-]C(=O)OCC(C)C | 164 |
| [CH2]C(=O)NCC(=O)OCC(C)C | [CH2-]C(=O)NCC(=O)OCC(C)C | 176 |
| CC(=O)[N]CC(=O)OCC(C)C | CC(=O)[N-]CC(=O)OCC(C)C | 289 |